Calculated enthalpies of isomers (isolated molecules, 298.15 K)

C5H7NO4 (±0.8 kJ/mol):

| isomer | enthalpy above the lowest of these (kJ/mol) |
| --- | --- |
| COC(=O)/C=N/OC(C)=O | 0.0 |
| COC(=O)/C=N\OC(C)=O | 13.5 |

C12H18FN3O2S2 (±4 kJ/mol):

| isomer | enthalpy above the lowest of these (kJ/mol) |
| --- | --- |
| COC(=O)[C@@H]1[C@@H](C)[C@@](C)(CNc2nncs2)CS[C@@H]1F | 0.0 |
| CN[C@@]1(SC)CCCc2nsnc2[C@@H](CO)[C@@]1(F)C=O | 29.5 |

C9H14ClN (±2 kJ/mol):

| isomer | enthalpy above the lowest of these (kJ/mol) |
| --- | --- |
| CC(C)(C)c1ccc(CCl)[nH]1 | 0.0 |
| N#CC[C@@H](Cl)CCC1CCC1 | 97.6 |
| C#C[C@@H]1C[C@@H](Cl)C[C@H](CN)C1 | 148.4 |
| C#C[C@@H]1NCCCCC[C@H]1Cl | 215.1 |

C10H7FS (±2 kJ/mol):

| isomer | enthalpy above the lowest of these (kJ/mol) |
| --- | --- |
| Fc1ccc2cccc(S)c2c1 | 0.0 |
| Fc1cscc1-c1ccccc1 | 50.3 |
| Fc1ccc(-c2ccccc2)s1 | 64.0 |
| C#CCC(=S)c1ccc(F)cc1 | 241.6 |

C5H5F (±0.7 kJ/mol):

| isomer | enthalpy above the lowest of these (kJ/mol) |
| --- | --- |
| C#C/C=C/CF | 0.0 |
| C#C/C=C\CF | 0.8 |

C10H20N4OS (±1.1 kJ/mol):

| isomer | enthalpy above the lowest of these (kJ/mol) |
| --- | --- |
| C[C@@]1(NC(=O)N[C@H]2CCNCN2)CCSC1 | 0.0 |
| C[C@@]1(NC(=O)N[C@@H]2CCNCN2)CCSC1 | 9.1 |

C12H21NOS (±3 kJ/mol):

| isomer | enthalpy above the lowest of these (kJ/mol) |
| --- | --- |
| CS[C@]12CCCC[C@]1(C(N)=O)CCCC2 | 0.0 |
| CC(=O)N[C@@]12CCCCC[C@H]1CCSC2 | 21.7 |
| CC[C@@H]1O[C@@H]2CNCC[C@]23CCC[C@@H]3S1 | 104.0 |
| C1C[C@@H]2CCSCO[C@@]23CCCN[C@@H]3C1 | 116.2 |
| CO[C@@H]1CC[C@@H]2SCN[C@@H]3CCC[C@]23C1 | 119.7 |
| C1CC[C@@]23NCCC[C@@H]2SCC[C@@H]3OC1 | 128.3 |

C2H3NO3S (±0.7 kJ/mol):

| isomer | enthalpy above the lowest of these (kJ/mol) |
| --- | --- |
| O=[N+]([O-])[C@@H]1O[C@H]1S | 0.0 |
| O=[N+]([O-])[C@@H]1O[C@@H]1S | 1.8 |